Isomers, computed (gas phase, 298.15 K)

**C11H11F3N2O (±0.7 kcal/mol)**

isomer: relative enthalpy (kcal/mol)
- CC(=O)NC(=N)Cc1ccc(C(F)(F)F)cc1: 0.0
- N#CCC[C@](N)(O)c1ccc(C(F)(F)F)cc1: 10.8
- N#Cc1ccc([C@H](CN)COC(F)(F)F)cc1: 18.9
- CO[C@](N)(C#N)Cc1ccc(C(F)(F)F)cc1: 26.0

**C13H12N2 (±0.7 kcal/mol)**

- C=Cc1ccnc(-c2ccc(C)cc2)n1: 0.0
- C=C(C)c1nccc(-c2ccccc2)n1: 0.5
- N/C=C\c1cccc(-c2ccncc2)c1: 2.5
- C=Cc1ncc(Cc2ccccc2)cn1: 7.6
- c1ccc(-c2cnc(C3CC3)nc2)cc1: 11.1
- c1ccc(N2C[C@H]2c2ccncc2)cc1: 23.9
- CC#Cc1ccc(-c2ccc(N)cc2)[nH]1: 24.6
- C#Cc1ccc2ccc(N(C)C)nc2c1: 30.9
- N#CC/C=C/C=C/C=C/c1ccncc1: 31.8
- C#Cc1ccc2ccc(N(C)C)cc2n1: 38.9
- C#CCc1cc(-c2ccc(C)cc2)n[nH]1: 39.0
- C#CC/C(Cc1ccc(C#N)cc1)=N\C: 51.6

**C8H10N2O (±0.5 kcal/mol)**

- CCc1ccc(C(N)=O)nc1: 0.0
- CC(=O)Nc1cccnc1C: 6.1
- NCNC(=O)c1ccccc1: 7.5
- CC(=N)OCc1ccncc1: 27.2
- CN(C)c1ccc(C=O)cn1: 28.2
- C=CCc1ccnc(CO)n1: 35.2
- CN(C)c1ccncc1C=O: 37.2
- CC#CC[C@H](C#N)NC(C)=O: 50.8
- N#CCC(=O)/N=C/C1CCC1: 52.2
- C#CC[C@](N)(C#N)CC(C)=O: 64.0
- CC#CC/C(=N\CC#N)OC: 77.1
- C#C[C@]1(NO)CC[C@@H](C#N)C1: 97.7

**C4H5NOS (±0.3 kcal/mol)**

- CC(=O)CN=C=S: 0.0
- CSc1cnco1: 5.4
- Nc1ccoc1S: 6.0
- NC(=O)C=C=CS: 14.9
- CS[C@H]1O[C@@H]1C#N: 30.8
- C=C[C@H](S)OC#N: 31.2

**C17H23N5S (±0.3 kcal/mol)**

- Cc1cscc1Cc1ncc(N)n1/C=N/[C@]12CCNCC[C@H]1C2: 0.0
- Cc1cscc1Cc1ncc(N)n1/C=N\[C@]12CCNCC[C@H]1C2: 9.1
- Cc1cscc1Cc1ncc(N)n1/C=N/[C@]12CCNCC[C@@H]1C2: 10.7

**C18H19F3N2O (±0.3 kcal/mol)**

- FC(F)(F)Oc1cc(C[C@H]2CCC[C@H]3C[C@H]3C2)c2cnncc2c1: 0.0
- FC(F)(F)Oc1cc(C[C@H]2CCC[C@@H]3C[C@@H]3C2)c2cnncc2c1: 2.1
- FC(F)(F)Oc1cc(C[C@H]2CCC[C@H]3C[C@@H]3C2)c2cnncc2c1: 11.4
- FC(F)(F)Oc1cc(C[C@H]2CCC[C@@H]3C[C@H]3C2)c2cnncc2c1: 11.5

**C15H21NO2S2 (±0.3 kcal/mol)**

- CCCS[C@]1(N(C)C)CS[C@@H]1C(=O)Oc1ccccc1: 0.0
- CCCS[C@]1(N(C)C)CS[C@H]1C(=O)Oc1ccccc1: 1.6

**C5H9NO (±0.3 kcal/mol)**

- C/C=C/NC(C)=O: 0.0
- C=CC/C=[N+](/C)[O-]: 62.9